Computed bonds broken and formed (isolated molecules, 298.15 K, bond dissociation enthalpies in kJ/mol, machine-learned potential, ±2 kJ/mol)

CC(C#N)CC(=O)O + ammonia, N -> CC(C#N)CC(N)=O + water, O; broken C-O in CC(C#N)CC(=O)O 460, N-H in ammonia, N 449; formed C-N in CC(C#N)CC(N)=O 419, O-H in water, O 496; ΔH 909 - 915 = -6 kJ/mol